Computed conformers of COc1nc(OC(F)F)nnc1S(C)(=O)=O (isolated molecules, atoms numbered as in the SMILES, hydrogens last, ±0.004 eV)

| conformer | shape | ΔE (eV) |
| --- | --- | --- |
| 1 | C1-O2-C3-N4 0°; N4-C5-O6-C7 -179°; C5-O6-C7-F8 80°; N11-C12-S13-C14 0° | 0.000 |
| 2 | C1-O2-C3-N4 1°; N4-C5-O6-C7 -1°; C5-O6-C7-F8 166°; N11-C12-S13-C14 -1° | 0.078 |
| 3 | C1-O2-C3-N4 3°; N4-C5-O6-C7 177°; C5-O6-C7-F8 164°; N11-C12-S13-C14 115° | 0.119 |
| 4 | C1-O2-C3-N4 0°; N4-C5-O6-C7 180°; C5-O6-C7-F8 -61°; N11-C12-S13-C14 0° | 0.138 |